**Electron affinities of radicals (computed, gas phase, 298.15 K, from a machine-learned potential, ±0.02 eV)**

radical	anion	electron affinity (eV)
C=CCOC(=O)[C](N)F	C=CCOC(=O)[C-](N)F	1.234
NC(=O)c1cocc1[O]	NC(=O)c1cocc1[O-]	2.530
[C]#CC(C)CCCl	[C-]#CC(C)CCCl	3.161
[NH]C(=O)c1cocc1O	[NH-]C(=O)c1cocc1O	3.640